**Calculated bond dissociation enthalpy by substituent (isolated molecules, 298.15 K, ±0.5 kcal/mol)**

substituent: molecule | product | bond dissociation enthalpy (kcal/mol)
vinyl: C=CCNCO | [CH2]C=C + [NH]CO | 68.9
phenyl: OCNCc1ccccc1 | [NH]CO + [CH2]c1ccccc1 | 71.4
mercapto: OCNCS | [NH]CO + [CH2]S | 78.6
acetyl: CC(=O)CNCO | [CH2]C(C)=O + [NH]CO | 78.9
cyclopropyl: OCNCC1CC1 | [NH]CO + [CH2]C1CC1 | 81.1
carbamoyl: NC(=O)CNCO | [CH2]C(N)=O + [NH]CO | 82.4
acetamido: CC(=O)NCNCO | [CH2]NC(C)=O + [NH]CO | 83.0
isopropyl: CC(C)CNCO | [CH2]C(C)C + [NH]CO | 83.6
benzyl: OCNCCc1ccccc1 | [NH]CO + [CH2]Cc1ccccc1 | 84.8
trifluoromethyl: OCNCC(F)(F)F | [NH]CO + [CH2]C(F)(F)F | 85.5
methoxy: COCNCO | [CH2]OC + [NH]CO | 87.2
fluoro: OCNCF | [NH]CO + [CH2]F | 93.9